Computed geometry of NC(=O)N1CC[C@@H](c2ccccc2)C1, C11H14N2O (gas phase, Å, at the energy minimum)

28
NC(=O)N1CC[C@@H](c2ccccc2)C1 C11H14N2O
H 2.2890 2.7082 3.1920
H -1.7616 1.8275 2.1225
H -1.6876 0.1863 -2.2703
C 0.2120 2.3324 2.7874
C -0.5282 -1.7944 -0.2609
H 1.5464 -3.1515 -3.1495
H -1.7253 -1.0301 1.4074
H -0.8433 -2.8156 -0.4742
H -2.2058 1.1032 -0.1443
C -1.3148 0.4757 -0.1484
C -0.8431 0.2233 -1.5786
N 0.9167 -2.8940 -2.4092
C -0.7014 1.7617 1.9104
C 0.4212 -1.6091 -2.5773
N -0.1977 -1.0819 -1.4890
H -0.1464 0.9736 -1.9460
H 1.4467 0.5541 -0.4085
O 0.5069 -1.0128 -3.6384
H -2.6069 -1.2582 -0.1115
H 0.3296 -1.8251 0.4186
C 1.5747 2.2602 2.5162
C 2.0093 1.6166 1.3646
C -0.2777 1.1126 0.7484
C 1.0909 1.0469 0.4866
C -1.6563 -0.9499 0.3248
H -0.1389 2.8389 3.6755
H 3.0658 1.5608 1.1420
H 1.2257 -3.1596 -1.4903

Rotational constants (GHz): 1.495, 0.409, 0.373